Calculated enthalpies of homolysis (isolated molecules, 298.15 K, machine-learned potential, ±2 kJ/mol)

**O=[N+]([O-])CC(F)F**

bond	radicals formed	enthalpy of homolysis (kJ/mol)
C-N	O=[N+][O-] + [CH2]C(F)F	244.6
C-C	[CH2][N+](=O)[O-] + F[CH]F	381.3
C-H	O=[N+]([O-])[CH]C(F)F + hydrogen atom ([H])	425.0
C-H	O=[N+]([O-])C[C](F)F + hydrogen atom ([H])	429.5
C-F	O=[N+]([O-])C[CH]F + fluorine atom ([F])	494.2

**CSc1ncncc1F**

bond	radicals formed	enthalpy of homolysis (kJ/mol)
C-S	methyl radical ([CH3]) + Fc1cncnc1[S]	325.2
C-S	C[S] + Fc1[c]ncnc1	357.3
C-H	[CH2]Sc1ncncc1F + hydrogen atom ([H])	399.5
C-H	CSc1ncn[c]c1F + hydrogen atom ([H])	453.0
C-H	CSc1n[c]ncc1F + hydrogen atom ([H])	459.2
C-F	CSc1[c]cncn1 + fluorine atom ([F])	521.4

**C=CCCOC=CSC**

bond	radicals formed	enthalpy of homolysis (kJ/mol)
C-O	[CH2]CC=C + CSC=C[O]	234.3
C-S	C=CCCOC=C[S] + methyl radical ([CH3])	260.4
C-C	allyl radical ([CH2]C=C) + [CH2]OC=CSC	311.7
C-S	[CH]=COCCC=C + C[S]	357.4
C-H	C=C[CH]COC=CSC + hydrogen atom ([H])	362.1
C-H	[CH2]SC=COCCC=C + hydrogen atom ([H])	393.5
C-H	C=CC[CH]OC=CSC + hydrogen atom ([H])	407.7
C-O	C=CCC[O] + [CH]=CSC	420.6
C-C	vinyl radical ([CH]=C) + [CH2]COC=CSC	423.2
C-H	C=CCCOC=[C]SC + hydrogen atom ([H])	426.1
C-H	C=[C]CCOC=CSC + hydrogen atom ([H])	452.3
C-H	C=CCCO[C]=CSC + hydrogen atom ([H])	455.5
C-H	[CH]=CCCOC=CSC + hydrogen atom ([H])	464.6

**CCC1COC(C=O)C1**

bond	radicals formed	enthalpy of homolysis (kJ/mol)
C-C	CCC1C[CH]OC1 + formyl radical ([CH]=O)	325.6
C-H	CCC1CO[C](C=O)C1 + hydrogen atom ([H])	327.8
C-C	ethyl radical ([CH2]C) + O=CC1C[CH]CO1	366.5
C-C	methyl radical ([CH3]) + [CH2]C1COC(C=O)C1	374.2
C-H	CCC1COC([C]=O)C1 + hydrogen atom ([H])	374.9
C-H	CCC1[CH]OC(C=O)C1 + hydrogen atom ([H])	395.9
C-H	CC[C]1COC(C=O)C1 + hydrogen atom ([H])	407.0
C-H	CCC1[CH]C(C=O)OC1 + hydrogen atom ([H])	411.9
C-H	C[CH]C1COC(C=O)C1 + hydrogen atom ([H])	414.7
C-H	[CH2]CC1COC(C=O)C1 + hydrogen atom ([H])	424.8